A relaxed molecule: calculated positions (bohr); atoms in no particular order

atom x y z
H1 -5.216 -2.997 -1.345
O2 -3.152 0.693 -3.957
C3 -4.457 0.971 -1.638
C4 -2.055 -2.160 1.052
H5 4.140 3.015 -2.503
C6 3.635 0.905 0.935
H7 4.124 -2.911 -2.601
O8 -0.197 -2.502 -0.885
C9 3.080 3.138 -0.739
H10 -5.941 -1.258 1.406
H11 -3.583 2.455 -0.480
H12 -1.730 -0.389 -3.614
H13 5.069 -0.418 4.432
H14 1.085 3.206 -1.258
H15 3.575 4.908 0.190
H16 -2.209 -3.904 2.142
H17 -1.450 -0.650 2.335
H18 5.176 3.036 3.957
C19 4.677 1.187 3.225
C20 -4.569 -1.467 -0.123
H21 -6.358 1.600 -2.113
Si22 2.839 -2.315 -0.205
H23 3.513 -4.149 1.793

Bonds of each atom but hydrogen, with their lengths:
O2: C3 2.675, H12 1.819
C3: O2 2.675, H11 2.075, C20 2.873, H21 2.058
C4: O8 2.706, H16 2.062, H17 2.072, C20 2.860
C6: C9 2.845, C19 2.532, Si22 3.507
O8: C4 2.706, Si22 3.117
C9: H5 2.062, C6 2.845, H14 2.063, H15 2.059
C19: C6 2.532, H13 2.046, H18 2.050
C20: H1 2.062, C3 2.873, C4 2.860, H10 2.065
Si22: C6 3.507, H7 2.783, O8 3.117, H23 2.795

Double bond: C6=C19

SMILES: C=C(C)[SiH2]OCCCO

Atoms in the order of the SMILES: C19, C6, C9, Si22, O8, C4, C20, C3, O2